Calculated enthalpies of homolysis (gas phase, 298.15 K, from a machine-learned potential, ±2 kJ/mol)

**CCc1nccc(O)n1**

| bond | radicals formed | enthalpy of homolysis (kJ/mol) |
| --- | --- | --- |
| C-C | [CH3] + [CH2]c1nccc(O)n1 | 336.8 |
| C-C | [CH2]C + Oc1ccn[c]n1 | 426.3 |
| C-O | CCc1n[c]ccn1 + [OH] | 484.4 |
| C-H | [CH2]Cc1nccc(O)n1 + [H] | 427.8 |
| C-H | C[CH]c1nccc(O)n1 + [H] | 371.2 |
| C-H | CCc1n[c]cc(O)n1 + [H] | 450.0 |
| C-H | CCc1nc[c]c(O)n1 + [H] | 486.4 |
| O-H | CCc1nccc([O])n1 + [H] | 431.4 |

**CCc1nccc(S(C)(=O)=O)n1**

| bond | radicals formed | enthalpy of homolysis (kJ/mol) |
| --- | --- | --- |
| C-C | [CH3] + [CH2]c1nccc(S(C)(=O)=O)n1 | 337.1 |
| C-C | [CH2]C + CS(=O)(=O)c1ccn[c]n1 | 431.5 |
| C-S | CCc1n[c]ccn1 + C[S](=O)=O | 310.2 |
| C-S | CCc1nccc([S](=O)=O)n1 + [CH3] | 306.5 |
| C-H | [CH2]Cc1nccc(S(C)(=O)=O)n1 + [H] | 427.4 |
| C-H | C[CH]c1nccc(S(C)(=O)=O)n1 + [H] | 369.1 |
| C-H | CCc1n[c]cc(S(C)(=O)=O)n1 + [H] | 446.7 |
| C-H | CCc1nc[c]c(S(C)(=O)=O)n1 + [H] | 490.3 |
| C-H | [CH2]S(=O)(=O)c1ccnc(CC)n1 + [H] | 438.3 |

**CCc1ncccn1**

| bond | radicals formed | enthalpy of homolysis (kJ/mol) |
| --- | --- | --- |
| C-C | [CH3] + [CH2]c1ncccn1 | 336.1 |
| C-C | [CH2]C + [c]1ncccn1 | 424.8 |
| C-H | [CH2]Cc1ncccn1 + [H] | 427.6 |
| C-H | C[CH]c1ncccn1 + [H] | 370.0 |
| C-H | CCc1n[c]ccn1 + [H] | 444.0 |
| C-H | CCc1nc[c]cn1 + [H] | 479.2 |

**CN(C)c1ccnc(C#N)n1**

| bond | radicals formed | enthalpy of homolysis (kJ/mol) |
| --- | --- | --- |
| C-N | [CH3] + C[N]c1ccnc(C#N)n1 | 339.2 |
| C-N | C[N]C + N#Cc1n[c]ccn1 | 427.4 |
| C-C | CN(C)c1ccn[c]n1 + [C]#N | 524.9 |
| C-H | [CH2]N(C)c1ccnc(C#N)n1 + [H] | 382.9 |
| C-H | CN(C)c1[c]cnc(C#N)n1 + [H] | 472.5 |
| C-H | CN(C)c1c[c]nc(C#N)n1 + [H] | 452.8 |

**CN(C)c1ccnc(C(N)=O)n1**

| bond | radicals formed | enthalpy of homolysis (kJ/mol) |
| --- | --- | --- |
| C-N | [CH3] + C[N]c1ccnc(C(N)=O)n1 | 336.9 |
| C-N | C[N]C + NC(=O)c1n[c]ccn1 | 422.7 |
| C-C | CN(C)c1ccn[c]n1 + N[C]=O | 405.7 |
| C-N | CN(C)c1ccnc([C]=O)n1 + [NH2] | 429.3 |
| C-H | [CH2]N(C)c1ccnc(C(N)=O)n1 + [H] | 382.0 |
| C-H | CN(C)c1[c]cnc(C(N)=O)n1 + [H] | 471.9 |
| C-H | CN(C)c1c[c]nc(C(N)=O)n1 + [H] | 450.3 |
| N-H | CN(C)c1ccnc(C([NH])=O)n1 + [H] | 481.5 |

**CN(C)c1ccnc(C=O)n1**

| bond | radicals formed | enthalpy of homolysis (kJ/mol) |
| --- | --- | --- |
| C-N | [CH3] + C[N]c1ccnc(C=O)n1 | 337.2 |
| C-N | C[N]C + O=Cc1n[c]ccn1 | 422.3 |
| C-C | CN(C)c1ccn[c]n1 + [CH]=O | 383.7 |
| C-H | [CH2]N(C)c1ccnc(C=O)n1 + [H] | 384.0 |
| C-H | CN(C)c1[c]cnc(C=O)n1 + [H] | 470.8 |
| C-H | CN(C)c1c[c]nc(C=O)n1 + [H] | 450.2 |
| C-H | CN(C)c1ccnc([C]=O)n1 + [H] | 383.9 |

**CN(C)c1ccncn1**

| bond | radicals formed | enthalpy of homolysis (kJ/mol) |
| --- | --- | --- |
| C-N | [CH3] + C[N]c1ccncn1 | 330.3 |
| C-N | C[N]C + [c]1ccncn1 | 414.0 |
| C-H | [CH2]N(C)c1ccncn1 + [H] | 381.4 |
| C-H | CN(C)c1[c]cncn1 + [H] | 469.3 |
| C-H | CN(C)c1c[c]ncn1 + [H] | 447.5 |
| C-H | CN(C)c1ccn[c]n1 + [H] | 450.5 |

**CN(C)c1nccc(-c2ccccc2)n1**

| bond | radicals formed | enthalpy of homolysis (kJ/mol) |
| --- | --- | --- |
| C-N | [CH3] + C[N]c1nccc(-c2ccccc2)n1 | 347.2 |
| C-N | C[N]C + [c]1nccc(-c2ccccc2)n1 | 429.6 |
| C-C | CN(C)c1n[c]ccn1 + [c]1ccccc1 | 473.6 |
| C-H | [CH2]N(C)c1nccc(-c2ccccc2)n1 + [H] | 381.1 |
| C-H | CN(C)c1n[c]cc(-c2ccccc2)n1 + [H] | 443.3 |
| C-H | CN(C)c1nc[c]c(-c2ccccc2)n1 + [H] | 478.5 |
| C-H | CN(C)c1nccc(-c2[c]cccc2)n1 + [H] | 467.3 |
| C-H | CN(C)c1nccc(-c2c[c]ccc2)n1 + [H] | 470.9 |
| C-H | CN(C)c1nccc(-c2cc[c]cc2)n1 + [H] | 472.2 |